Calculated conformers (isolated molecules, atoms numbered as in the SMILES, hydrogens last, from a machine-learned potential, ±0.4 kJ/mol)

NC(=O)C[C@@](N)(O)c1ccncc1

conformer	shape	energy above the lowest (kJ/mol)
1	H14-N1-C2-O3 -3°; N1-C2-C4-C5 159°; C2-C4-C5-N6 -62°; C4-C5-N6-H18 -177°; C4-C5-O7-H20 -55°; hydrogen bond O7-H···O3 1.97 Å	0.00
2	H14-N1-C2-O3 -172°; N1-C2-C4-C5 -131°; C2-C4-C5-N6 180°; C4-C5-N6-H18 69°; C4-C5-O7-H20 38°; hydrogen bond O7-H···O3 1.86 Å	1.79
3	H14-N1-C2-O3 171°; N1-C2-C4-C5 123°; C2-C4-C5-N6 67°; C4-C5-N6-H18 -39°; C4-C5-O7-H20 -88°; hydrogen bond N6-H···O3 2.09 Å	10.57
4	H14-N1-C2-O3 6°; N1-C2-C4-C5 124°; C2-C4-C5-N6 66°; C4-C5-N6-H18 64°; C4-C5-O7-H20 -173°; hydrogen bond N6-H···O3 2.18 Å	17.21

C[C@@H](Cc1ccc(F)cc1)OC(=O)C[SiH3]

conformer	shape	energy above the lowest (kJ/mol)
1	C1-C2-C3-C4 176°; C2-C3-C4-C5 52°; C1-C2-O11-C12 102°; C2-O11-C12-O13 -4°; O11-C12-C14-Si15 -89°	0.00
2	C1-C2-C3-C4 -176°; C2-C3-C4-C5 -98°; C1-C2-O11-C12 84°; C2-O11-C12-O13 1°; O11-C12-C14-Si15 -77°	0.56
3	C1-C2-C3-C4 -74°; C2-C3-C4-C5 -75°; C1-C2-O11-C12 157°; C2-O11-C12-O13 0°; O11-C12-C14-Si15 86°	0.99
4	C1-C2-C3-C4 -177°; C2-C3-C4-C5 80°; C1-C2-O11-C12 86°; C2-O11-C12-O13 0°; O11-C12-C14-Si15 92°	2.37
5	C1-C2-C3-C4 54°; C2-C3-C4-C5 -101°; C1-C2-O11-C12 78°; C2-O11-C12-O13 1°; O11-C12-C14-Si15 62°	4.13

C=CC/C=C/OCC(=C)COC

conformer	shape	energy above the lowest (kJ/mol)
1	C1-C2-C3-C4 118°; C2-C3-C4-C5 119°; C4-C5-O6-C7 0°; C5-O6-C7-C8 -178°; O6-C7-C8-C9 -121°	0.00
2	C1-C2-C3-C4 -7°; C2-C3-C4-C5 115°; C4-C5-O6-C7 -4°; C5-O6-C7-C8 79°; O6-C7-C8-C9 11°	0.36
3	C1-C2-C3-C4 -3°; C2-C3-C4-C5 121°; C4-C5-O6-C7 4°; C5-O6-C7-C8 76°; O6-C7-C8-C9 -132°	2.87
4	C1-C2-C3-C4 10°; C2-C3-C4-C5 -116°; C4-C5-O6-C7 0°; C5-O6-C7-C8 179°; O6-C7-C8-C9 121°	3.20
5	C1-C2-C3-C4 -121°; C2-C3-C4-C5 119°; C4-C5-O6-C7 1°; C5-O6-C7-C8 180°; O6-C7-C8-C9 5°	3.47